**Calculated geometry of N=C(Cc1cccs1)c1ccc(N)cc1, C12H12N2S (gas phase, Å, at the energy minimum)**

Rotational constants (GHz): 2.045, 0.209, 0.204

27
N=C(Cc1cccs1)c1ccc(N)cc1
N -0.029 -1.474 -1.206
C 0.061 -0.560 -0.320
C 0.893 -0.678 0.952
C 1.561 -2.001 1.131
C 2.827 -2.364 0.758
C 3.126 -3.725 1.044
C 2.076 -4.374 1.628
S 0.730 -3.337 1.828
C -0.676 0.710 -0.518
C -0.556 1.791 0.355
C -1.260 2.970 0.144
C -2.114 3.096 -0.951
N -2.783 4.291 -1.202
C -2.240 2.014 -1.831
C -1.533 0.847 -1.617
H 0.525 -2.285 -0.936
H 0.252 -0.457 1.808
H 1.660 0.099 0.936
H 3.518 -1.675 0.295
H 4.072 -4.196 0.829
H 2.025 -5.399 1.952
H 0.092 1.733 1.217
H -1.146 3.797 0.832
H -2.930 4.869 -0.392
H -3.620 4.196 -1.751
H -2.897 2.100 -2.687
H -1.632 0.012 -2.296